Computed electron affinities of radicals (gas phase, 298.15 K, from a machine-learned potential, ±0.02 eV)

radical	anion	electron affinity (eV)
CCC1CCN([O])C1	CCC1CCN([O-])C1	0.473
C=C[CH]C(=O)Nc1cccc(N)c1	C=C[CH-]C(=O)Nc1cccc(N)c1	1.853
C=CCC(=O)Nc1cccc([NH])c1	C=CCC(=O)Nc1cccc([NH-])c1	1.944
[O]CCC1C=CCCC1	[O-]CCC1C=CCCC1	1.975
C=CN(C)CCC[O]	C=CN(C)CCC[O-]	2.119
CCN=CC[S]	CCN=CC[S-]	2.289
CSC(O)C(=O)O[CH]C(=O)O	CSC(O)C(=O)O[CH-]C(=O)O	2.335
[CH2]S(=O)(=O)c1ccc(O)o1	[CH2-]S(=O)(=O)c1ccc(O)o1	2.436
CS[C](O)C(=O)OCC(=O)O	CS[C-](O)C(=O)OCC(=O)O	2.472
CN(C)C(O)CC(=O)[CH]Cl	CN(C)C(O)CC(=O)[CH-]Cl	2.498
[CH2]S(=O)(=O)c1ccc(Cc2ccccc2)nc1	[CH2-]S(=O)(=O)c1ccc(Cc2ccccc2)nc1	2.566
C=CCC(=O)[N]c1cccc(N)c1	C=CCC(=O)[N-]c1cccc(N)c1	2.720
CS(=O)(=O)c1ccc([O])o1	CS(=O)(=O)c1ccc([O-])o1	2.779
CN(C)C(O)[CH]C(=O)CCl	CN(C)C(O)[CH-]C(=O)CCl	2.836
CN(C)C([O])CC(=O)CCl	CN(C)C([O-])CC(=O)CCl	2.907
CSC(O)C(=O)OCC([O])=O	CSC(O)C(=O)OCC(=O)[O-]	4.196